## Effects of one substituent, computed (gas phase, 298.15 K, from a machine-learned potential, ±0.02 eV)

### Bond dissociation enthalpy

{"substituent": "tert-butyl", "molecule": "CC(C)(C)CS(=O)(=O)NCS", "product": "CC(C)(C)CS(=O)(=O)[N]CS + [H]", "bond_dissociation_enthalpy_ev": 4.324}
{"substituent": "methyl", "molecule": "CCS(=O)(=O)NCS", "product": "CCS(=O)(=O)[N]CS + [H]", "bond_dissociation_enthalpy_ev": 4.334}
{"substituent": "isopropyl", "molecule": "CC(C)CS(=O)(=O)NCS", "product": "CC(C)CS(=O)(=O)[N]CS + [H]", "bond_dissociation_enthalpy_ev": 4.339}
{"substituent": "H", "molecule": "CS(=O)(=O)NCS", "product": "CS(=O)(=O)[N]CS + [H]", "bond_dissociation_enthalpy_ev": 4.343}
{"substituent": "ethyl", "molecule": "CCCS(=O)(=O)NCS", "product": "CCCS(=O)(=O)[N]CS + [H]", "bond_dissociation_enthalpy_ev": 4.346}
{"substituent": "aminomethyl", "molecule": "NCCS(=O)(=O)NCS", "product": "NCCS(=O)(=O)[N]CS + [H]", "bond_dissociation_enthalpy_ev": 4.371}
{"substituent": "vinyl", "molecule": "C=CCS(=O)(=O)NCS", "product": "C=CCS(=O)(=O)[N]CS + [H]", "bond_dissociation_enthalpy_ev": 4.389}
{"substituent": "phenyl", "molecule": "O=S(=O)(Cc1ccccc1)NCS", "product": "O=S(=O)(Cc1ccccc1)[N]CS + [H]", "bond_dissociation_enthalpy_ev": 4.393}
{"substituent": "formyl", "molecule": "O=CCS(=O)(=O)NCS", "product": "O=CCS(=O)(=O)[N]CS + [H]", "bond_dissociation_enthalpy_ev": 4.397}
{"substituent": "benzyl", "molecule": "O=S(=O)(CCc1ccccc1)NCS", "product": "O=S(=O)(CCc1ccccc1)[N]CS + [H]", "bond_dissociation_enthalpy_ev": 4.401}
{"substituent": "ethynyl", "molecule": "C#CCS(=O)(=O)NCS", "product": "C#CCS(=O)(=O)[N]CS + [H]", "bond_dissociation_enthalpy_ev": 4.407}
{"substituent": "trifluoromethyl", "molecule": "O=S(=O)(CC(F)(F)F)NCS", "product": "O=S(=O)(CC(F)(F)F)[N]CS + [H]", "bond_dissociation_enthalpy_ev": 4.407}
{"substituent": "methylthio", "molecule": "CSCS(=O)(=O)NCS", "product": "CSCS(=O)(=O)[N]CS + [H]", "bond_dissociation_enthalpy_ev": 4.409}
{"substituent": "mercapto", "molecule": "O=S(=O)(CS)NCS", "product": "O=S(=O)(CS)[N]CS + [H]", "bond_dissociation_enthalpy_ev": 4.423}
{"substituent": "dimethylamino", "molecule": "CN(C)CS(=O)(=O)NCS", "product": "CN(C)CS(=O)(=O)[N]CS + [H]", "bond_dissociation_enthalpy_ev": 4.426}
{"substituent": "cyclopropyl", "molecule": "O=S(=O)(CC1CC1)NCS", "product": "O=S(=O)(CC1CC1)[N]CS + [H]", "bond_dissociation_enthalpy_ev": 4.448}
{"substituent": "cyano", "molecule": "N#CCS(=O)(=O)NCS", "product": "N#CCS(=O)(=O)[N]CS + [H]", "bond_dissociation_enthalpy_ev": 4.450}
{"substituent": "acetamido", "molecule": "CC(=O)NCS(=O)(=O)NCS", "product": "CC(=O)NCS(=O)(=O)[N]CS + [H]", "bond_dissociation_enthalpy_ev": 4.491}
{"substituent": "nitro", "molecule": "O=[N+]([O-])CS(=O)(=O)NCS", "product": "O=[N+]([O-])CS(=O)(=O)[N]CS + [H]", "bond_dissociation_enthalpy_ev": 4.496}
{"substituent": "methoxy", "molecule": "COCS(=O)(=O)NCS", "product": "COCS(=O)(=O)[N]CS + [H]", "bond_dissociation_enthalpy_ev": 4.537}

{"substituent": "ethyl", "molecule": "CCCNC(=O)OCCC", "product": "CCC[N]C(=O)OCCC + [H]", "bond_dissociation_enthalpy_ev": 4.642}
{"substituent": "isopropyl", "molecule": "CCCNC(=O)OCC(C)C", "product": "CCC[N]C(=O)OCC(C)C + [H]", "bond_dissociation_enthalpy_ev": 4.649}
{"substituent": "bromo", "molecule": "CCCNC(=O)OCBr", "product": "CCC[N]C(=O)OCBr + [H]", "bond_dissociation_enthalpy_ev": 4.655}
{"substituent": "vinyl", "molecule": "C=CCOC(=O)NCCC", "product": "C=CCOC(=O)[N]CCC + [H]", "bond_dissociation_enthalpy_ev": 4.662}
{"substituent": "dimethylamino", "molecule": "CCCNC(=O)OCN(C)C", "product": "CCC[N]C(=O)OCN(C)C + [H]", "bond_dissociation_enthalpy_ev": 4.663}
{"substituent": "methoxycarbonyl", "molecule": "CCCNC(=O)OCC(=O)OC", "product": "CCC[N]C(=O)OCC(=O)OC + [H]", "bond_dissociation_enthalpy_ev": 4.667}
{"substituent": "formyl", "molecule": "CCCNC(=O)OCC=O", "product": "CCC[N]C(=O)OCC=O + [H]", "bond_dissociation_enthalpy_ev": 4.674}
{"substituent": "ethynyl", "molecule": "C#CCOC(=O)NCCC", "product": "C#CCOC(=O)[N]CCC + [H]", "bond_dissociation_enthalpy_ev": 4.675}
{"substituent": "carbamoyl", "molecule": "CCCNC(=O)OCC(N)=O", "product": "CCC[N]C(=O)OCC(N)=O + [H]", "bond_dissociation_enthalpy_ev": 4.679}
{"substituent": "benzyl", "molecule": "CCCNC(=O)OCCc1ccccc1", "product": "CCC[N]C(=O)OCCc1ccccc1 + [H]", "bond_dissociation_enthalpy_ev": 4.682}
{"substituent": "carboxy", "molecule": "CCCNC(=O)OCC(=O)O", "product": "CCC[N]C(=O)OCC(=O)O + [H]", "bond_dissociation_enthalpy_ev": 4.689}
{"substituent": "hydroxy", "molecule": "CCCNC(=O)OCO", "product": "CCC[N]C(=O)OCO + [H]", "bond_dissociation_enthalpy_ev": 4.699}
{"substituent": "hydroxymethyl", "molecule": "CCCNC(=O)OCCO", "product": "CCC[N]C(=O)OCCO + [H]", "bond_dissociation_enthalpy_ev": 4.700}
{"substituent": "fluoro", "molecule": "CCCNC(=O)OCF", "product": "CCC[N]C(=O)OCF + [H]", "bond_dissociation_enthalpy_ev": 4.707}
{"substituent": "methylsulfonyl", "molecule": "CCCNC(=O)OCS(C)(=O)=O", "product": "CCC[N]C(=O)OCS(C)(=O)=O + [H]", "bond_dissociation_enthalpy_ev": 4.709}
{"substituent": "trifluoromethyl", "molecule": "CCCNC(=O)OCC(F)(F)F", "product": "CCC[N]C(=O)OCC(F)(F)F + [H]", "bond_dissociation_enthalpy_ev": 4.713}
{"substituent": "cyano", "molecule": "CCCNC(=O)OCC#N", "product": "CCC[N]C(=O)OCC#N + [H]", "bond_dissociation_enthalpy_ev": 4.718}
{"substituent": "chloro", "molecule": "CCCNC(=O)OCCl", "product": "CCC[N]C(=O)OCCl + [H]", "bond_dissociation_enthalpy_ev": 4.722}
{"substituent": "nitro", "molecule": "CCCNC(=O)OC[N+](=O)[O-]", "product": "CCC[N]C(=O)OC[N+](=O)[O-] + [H]", "bond_dissociation_enthalpy_ev": 4.731}
{"substituent": "acetamido", "molecule": "CCCNC(=O)OCNC(C)=O", "product": "CCC[N]C(=O)OCNC(C)=O + [H]", "bond_dissociation_enthalpy_ev": 4.736}

### Deprotonation enthalpy

{"substituent": "nitro", "molecule": "CP(C)(=O)CC(=O)NC[N+](=O)[O-]", "product": "CP(C)(=O)CC(=O)[N-]C[N+](=O)[O-]", "deprotonation_enthalpy_ev": 14.677}
{"substituent": "mercapto", "molecule": "CP(C)(=O)CC(=O)NCS", "product": "CP(C)(=O)CC(=O)[N-]CS", "deprotonation_enthalpy_ev": 14.862}
{"substituent": "vinyl", "molecule": "C=CCNC(=O)CP(C)(C)=O", "product": "C=CC[N-]C(=O)CP(C)(C)=O", "deprotonation_enthalpy_ev": 15.096}
{"substituent": "dimethylamino", "molecule": "CN(C)CNC(=O)CP(C)(C)=O", "product": "CN(C)C[N-]C(=O)CP(C)(C)=O", "deprotonation_enthalpy_ev": 15.115}
{"substituent": "methyl", "molecule": "CCNC(=O)CP(C)(C)=O", "product": "CC[N-]C(=O)CP(C)(C)=O", "deprotonation_enthalpy_ev": 15.207}
{"substituent": "H", "molecule": "CNC(=O)CP(C)(C)=O", "product": "C[N-]C(=O)CP(C)(C)=O", "deprotonation_enthalpy_ev": 15.227}
{"substituent": "hydroxymethyl", "molecule": "CP(C)(=O)CC(=O)NCCO", "product": "CP(C)(=O)CC(=O)[N-]CCO", "deprotonation_enthalpy_ev": 15.332}